**Calculated geometry and vibrations (isolated molecules, Å, at the energy minimum)**

NC(=O)c1ccc(F)o1, C5H4FNO2:

Vibrational wavenumbers, cm⁻¹: 78, 147, 163, 166, 313, 381, 415, 540, 545, 615, 654, 657, 700, 761, 798, 885, 956, 1009, 1026, 1094, 1173, 1238, 1303, 1399, 1412, 1605, 1629, 1682, 1759, 3278, 3292, 3614, 3754
Zero-point energy: 234 kJ/mol
Entropy at 298.15 K (vibrations below 60 cm^-1 counted as 60): 367.9 J/(mol K)
Rotational constants (GHz): 4.047, 1.116, 0.875

13
NC(=O)c1ccc(F)o1 C5H4FNO2
N -1.0703 1.1381 -1.8513
C -0.5016 -0.0607 -1.5716
O -0.4037 -0.9694 -2.3744
C 0.0182 -0.2070 -0.2038
C 0.6469 -1.2402 0.4079
C 0.9302 -0.8222 1.7480
C 0.4398 0.4346 1.8150
F 0.4131 1.3112 2.7865
O -0.1168 0.8506 0.6737
H -1.4715 1.2659 -2.7611
H -1.1791 1.8442 -1.1492
H 0.8756 -2.1825 -0.0554
H 1.4193 -1.3627 2.5358

NCc1ccc(Br)o1, C5H6BrNO:

Vibrational wavenumbers, cm⁻¹: 65, 114, 168, 219, 272, 350, 380, 424, 614, 636, 725, 798, 849, 878, 903, 943, 974, 1029, 1104, 1138, 1175, 1232, 1255, 1364, 1379, 1405, 1484, 1551, 1643, 1670, 3062, 3111, 3258, 3280, 3503, 3588
Zero-point energy: 278 kJ/mol
Entropy at 298.15 K (vibrations below 60 cm^-1 counted as 60): 377.5 J/(mol K)
Rotational constants (GHz): 3.561, 0.674, 0.586

14
NCc1ccc(Br)o1 C5H6BrNO
N -1.4157 -1.8502 0.7759
C -0.0478 -1.3606 0.9296
C 0.2819 -0.1318 0.1575
C 1.1030 0.1330 -0.8891
C 0.9353 1.5207 -1.2123
C 0.0186 1.9796 -0.3295
Br -0.7354 3.6545 -0.0927
O -0.3963 1.0066 0.5147
H -2.0669 -1.1468 1.0996
H -1.6178 -1.9974 -0.2044
H 0.1268 -1.1837 1.9908
H 0.6435 -2.1421 0.6176
H 1.7522 -0.5742 -1.3749
H 1.4188 2.0923 -1.9828